Calculated acidities (isolated molecules, 298.15 K, ±0.02 eV)

CC(=O)C1C=CCCC1[N+](=O)[O-]:

ion formed                        atom  deprotonation enthalpy (eV)
CC(=O)[C-]1C=CCCC1[N+](=O)[O-]    C     14.748
CC(=O)C1C=CCC[C-]1[N+](=O)[O-]    C     15.004
[CH2-]C(=O)C1C=CCCC1[N+](=O)[O-]  C     15.378

CCc1cccc(C(=O)CO)c1:

ion formed               atom  deprotonation enthalpy (eV)
CCc1cccc(C(=O)[CH-]O)c1  C     15.375
CCc1cccc(C(=O)C[O-])c1   O     15.878

CCNOC(C)=O:

ion formed       atom  deprotonation enthalpy (eV)
[CH2-]C(=O)ONCC  C     15.865
CC[N-]OC(C)=O    N     16.120

COc1ccc2cc(OC(C)=O)oc2c1:

ion formed                     atom  deprotonation enthalpy (eV)
[CH2-]C(=O)Oc1cc2ccc(OC)cc2o1  C     15.401

NC(C=O)c1nnoc1[N+](=O)[O-]:

ion formed                      atom  deprotonation enthalpy (eV)
N[C-](C=O)c1nnoc1[N+](=O)[O-]   C     13.629
[NH-]C(C=O)c1nnoc1[N+](=O)[O-]  N     15.605

COC(=O)CNC(=O)CC(C)C:

ion formed                atom  deprotonation enthalpy (eV)
COC(=O)C[N-]C(=O)CC(C)C   N     15.392
COC(=O)[CH-]NC(=O)CC(C)C  C     15.592
COC(=O)CNC(=O)[CH-]C(C)C  C     16.146

O=C1C(O)CCC1CO:

ion formed         atom  deprotonation enthalpy (eV)
O=C1[C-](CO)CCC1O  C     15.074
O=C1[C-](O)CCC1CO  C     15.177
O=C1C([O-])CCC1CO  O     15.556
O=C1C(O)CCC1C[O-]  O     15.707

CC(=O)NCC(=O)CC1CC1:

ion formed                atom  deprotonation enthalpy (eV)
CC(=O)N[CH-]C(=O)CC1CC1   C     15.228
CC(=O)[N-]CC(=O)CC1CC1    N     15.245
CC(=O)NCC(=O)[CH-]C1CC1   C     15.298
[CH2-]C(=O)NCC(=O)CC1CC1  C     16.019